Calculated enthalpies of isomers of C8H9NO3S (isolated molecules, 298.15 K, ±2 kJ/mol)

isomer	relative enthalpy (kJ/mol)
N=C(Cc1cccs1)OCC(=O)O	0.0
CC(=O)c1ccnc(S(C)(=O)=O)c1	56.7
CC(=O)c1cnccc1S(C)(=O)=O	69.0
C=Cc1cccnc1OS(C)(=O)=O	77.0
CS[C@@H]1Cc2oncc2[C@H]1C(=O)O	126.5
CC(=O)OC/C(=N\O)c1cccs1	146.2
CS(=O)(=O)c1cccnc1[C@@H]1CO1	179.1
CSc1ccc([N+](=O)[O-])c(CO)c1	282.4